Computed proton affinities (gas phase, 298.15 K, machine-learned potential, ±0.02 eV):

O=C(O)CC(=O)C(O)C(F)F

ion formed: atom | proton affinity (eV)
- O=C(CC(O)=[OH+])C(O)C(F)F: O | 8.560
- O=C(O)CC(=[OH+])C(O)C(F)F: O | 8.352

CC(=O)c1cnnn1C

- CC(=O)c1c[nH+]nn1C: N | 9.360
- CC(=O)c1cn[nH+]n1C: N | 8.850

COC1(F)CCC1(O)O

- COC1(F)CCC1(O)[OH2+]: O | 8.353
- C[OH+]C1(F)CCC1(O)O: O | 8.303

CC(=O)NC1COCC1P(C)C

- CC(=O)NC1COCC1[PH+](C)C: P | 10.157
- CC(=[OH+])NC1COCC1P(C)C: O | 9.680